Distorted molecules: computed positions (Å) and forces (eV/Å, ±0.009); atoms in the order of the SMILES, hydrogens last

C=CC[SiH2]OCN:

Energy above the relaxed shape: 0.284 eV

atom x y z Fx Fy Fz
C1 -0.500 -2.022 1.393 -0.979 -0.950 -0.273
C2 0.334 -1.027 1.697 1.175 -2.031 -0.391
C3 -0.055 0.333 1.911 -1.157 2.578 0.099
Si4 0.420 1.475 0.455 0.742 -0.119 1.037
O5 -0.340 1.066 -0.903 -0.811 0.894 0.240
C6 -0.020 0.013 -1.751 1.637 -0.365 -0.589
N7 -0.202 0.316 -3.118 -2.002 0.958 -1.340
H8 -0.188 -3.069 1.199 -0.027 0.992 0.181
H9 -1.600 -1.847 1.326 0.975 -0.057 0.115
H10 1.423 -1.240 1.730 -0.733 0.080 0.019
H11 0.435 0.761 2.789 0.074 0.025 0.077
H12 -1.156 0.457 2.086 0.806 -0.224 -0.208
H13 0.103 2.888 0.798 -0.048 -0.278 -0.128
H14 1.904 1.336 0.228 -0.394 0.042 0.091
H15 -0.636 -0.835 -1.503 -0.023 -0.373 0.104
H16 1.062 -0.222 -1.659 -0.543 -0.197 0.346
H17 -1.220 0.534 -3.273 1.462 -0.338 0.057
H18 0.302 1.152 -3.446 -0.152 -0.638 0.563

O[C@H](/C=C\c1ccc(Cl)cc1)Oc1ccccc1:

Energy above the relaxed shape: 10.990 eV

atom x y z Fx Fy Fz
O1 -0.101 0.296 3.031 -1.157 0.867 4.927
C2 -0.442 0.352 1.763 -13.204 -7.211 5.118
C3 -1.953 0.789 1.391 2.119 2.913 0.159
C4 -2.295 1.606 0.356 -2.290 -0.750 1.518
C5 -1.438 1.753 -0.767 -2.440 6.030 -0.925
C6 -1.522 3.177 -1.379 -3.136 -3.006 6.183
C7 -0.785 3.421 -2.422 -0.837 4.240 -1.611
C8 0.005 2.488 -2.935 3.012 -1.004 -3.001
Cl9 0.952 2.900 -4.383 -0.317 -0.131 0.640
C10 0.123 1.274 -2.419 -0.663 -2.002 0.570
C11 -0.730 0.841 -1.389 2.027 3.232 -2.237
O12 -0.812 -1.054 1.500 4.896 -1.931 -2.481
C13 0.471 -1.768 1.145 -13.359 -6.133 -3.595
C14 0.367 -3.153 0.388 -18.454 13.705 5.845
C15 1.381 -3.642 0.211 12.372 -16.845 -8.649
C16 2.654 -3.502 0.396 3.063 9.429 4.735
C17 2.725 -2.073 1.085 7.819 -7.752 -2.452
C18 1.616 -1.500 1.442 7.497 8.881 4.778
H19 -0.885 -0.093 3.649 2.725 1.376 -2.686
H20 0.107 0.739 1.173 8.047 4.666 -7.137
H21 -2.550 0.740 2.249 -1.195 -0.353 1.024
H22 -3.350 2.158 0.266 2.326 -1.543 0.482
H23 -2.238 3.855 -0.700 1.834 -1.105 -2.256
H24 -0.818 4.359 -2.944 -0.052 0.457 0.050
H25 0.761 0.530 -2.779 1.040 -0.661 -0.927
H26 -0.560 -0.054 -1.046 0.295 -4.911 1.824
H27 -0.664 -3.401 0.161 0.416 -0.440 -0.271
H28 1.317 -4.735 -0.499 -0.462 2.282 1.719
H29 3.518 -3.992 0.152 1.410 -1.424 -0.723
H30 3.788 -1.744 1.429 -2.250 -0.196 -0.706
H31 1.924 -0.525 1.911 -1.084 -0.678 0.082